# Reaction thermochemistry, calculated (gas phase, 298.15 K, ±0.6 kcal/mol)

reaction,type,reaction enthalpy (kcal/mol)
CSC(C)(C)CC(N)=O + OO → CS(=O)C(C)(C)CC(N)=O + O,oxidation of the sulfur atom with hydrogen peroxide,-54.3